Geometry (computed, gas phase, Å, at the energy minimum):

43
C12H22N6O3
H -2.6358 0.2216 -0.1755
N -0.1269 -0.5156 0.1081
H 3.0373 1.2503 -3.5479
H 0.4451 -3.6026 2.7892
C 1.2612 1.4737 1.9811
H 1.5180 1.6431 0.9353
C 0.2884 -1.5010 2.4246
C -0.1714 0.9684 2.1250
C -1.1463 1.9798 1.5359
H -2.6814 -0.8889 -2.9959
H 1.3319 -1.8948 -0.6285
H 0.3571 -3.1872 1.0759
O -0.8450 -1.2271 -2.0291
H 1.9245 -0.7031 0.5197
H -0.0277 -1.3294 3.4555
C -2.0497 -0.4457 -2.2303
N 2.2929 1.9294 -3.5454
H -1.0859 -2.3675 -0.3052
C -0.4065 -0.4445 1.5575
N 1.0104 1.1195 -1.6829
H -1.4783 -0.6345 1.6488
H 1.3729 -1.3796 2.4095
H -0.3895 0.8907 3.1948
N 2.1716 2.9392 -4.4347
C 1.2425 1.9800 -2.7221
C 1.2272 -0.8555 -0.3016
H 1.9916 0.7874 2.4100
O 2.7629 -0.2776 -2.0572
H -3.3010 -1.3618 -0.6496
N 1.0854 3.5568 -4.1318
N 0.4680 2.9853 -3.0591
H 0.1441 1.1939 -1.1680
H -1.6523 -4.0255 2.0122
H -1.0047 2.9588 1.9927
H -0.9996 2.0976 0.4616
O -1.4465 -3.0941 2.1010
H -2.1808 1.6778 1.7031
C 1.7454 -0.0032 -1.4471
C -1.0969 -1.3212 -0.6213
C -2.4739 -0.6695 -0.7730
H -1.8159 0.5857 -2.4991
C -0.0325 -2.9364 2.0671
H 1.3700 2.4273 2.4967

Structure: CC(C)[C@H](CCO)N(CC(=O)Nc1nnn[nH]1)[C@H]1CCO1

43
C12H22N6O3
O 0.0932 0.4809 3.5772
H 4.0478 0.3558 0.2569
C -0.3104 0.4846 -1.6347
N -3.0957 4.3306 1.4802
C 2.5271 -1.0451 -0.3843
N 0.1298 -0.4726 -0.6537
C -2.5116 -2.3882 -0.8825
H -2.8314 -3.2626 -0.3182
H 4.6567 -1.2573 -0.1006
C -2.6024 2.4108 0.5882
H -0.7117 0.8531 3.9420
O -0.5620 2.8517 -1.2513
H 3.5431 -1.5385 -2.2269
H -0.9628 0.0323 1.8549
C 1.1614 -0.2890 1.6213
H -1.0833 -2.0617 -2.5284
C -0.9637 1.7212 -1.0276
C -1.1428 -2.5259 -1.5477
N -2.0237 1.4556 -0.2096
H 2.2693 -2.0893 -0.1710
H -2.2539 0.4796 -0.0179
C -0.0200 0.4873 2.1621
H -3.3315 -2.0241 -1.4977
N -2.3548 3.7235 0.5292
C 1.3509 -0.1817 0.1078
C 3.8258 -0.7104 0.3436
H 1.8336 -1.1719 -2.4453
H 1.0777 -1.3339 1.9307
H -0.1206 -2.1978 0.3717
H 0.5203 0.8472 -2.2390
H -1.7077 4.1972 -0.0801
C 2.7287 -0.8991 -1.8881
H 0.0064 1.5150 1.7793
H 2.0540 0.1026 2.1076
O -2.0157 -1.3551 0.0048
H 2.9907 0.1309 -2.1412
H 3.7892 -0.9638 1.4005
N -3.7568 3.3984 2.0702
H -0.7061 -3.5195 -1.5903
H 1.5906 0.8634 -0.1190
C -0.6193 -1.6250 -0.4094
H -1.0335 0.0168 -2.3050
N -3.4750 2.1741 1.5414

Structure: CC(C)[C@H](CCO)N(CC(=O)Nc1nnn[nH]1)[C@@H]1CCO1